# Electron affinities of radicals (calculated, gas phase, 298.15 K, ±2 kJ/mol)

| radical | anion | electron affinity (kJ/mol) |
| --- | --- | --- |
| COc1cc([NH])nc(OC)n1 | COc1cc([NH-])nc(OC)n1 | 246 |
| [C]#CC(N)C(=O)OCF | [C-]#CC(N)C(=O)OCF | 337 |
| C#C[C](N)C(=O)OCF | C#C[C-](N)C(=O)OCF | 165 |
| C#CC([NH])C(=O)OCF | C#CC([NH-])C(=O)OCF | 174 |
| [NH]CC1CCCC1=O | [NH-]CC1CCCC1=O | 113 |
| NC[C]1CCCC1=O | NC[C-]1CCCC1=O | 170 |
| NCC1CC[CH]C1=O | NCC1CC[CH-]C1=O | 182 |
| CN(C)c1ncccc1C[O] | CN(C)c1ncccc1C[O-] | 218 |